## Computed conformers (isolated molecules, atoms numbered as in the SMILES, hydrogens last, machine-learned potential, ±0.1 kcal/mol)

### CC(=O)COC(=O)c1cccc(NC(C)=O)c1

{"conformer": "1", "shape": "C1-C2-C4-O5 7°; C2-C4-O5-C6 78°; C4-O5-C6-O7 -2°; O5-C6-C8-C9 0°; C11-C12-N13-C14 -1°", "delta_e_kcal_per_mol": 0.00}
{"conformer": "2", "shape": "C1-C2-C4-O5 -172°; C2-C4-O5-C6 72°; C4-O5-C6-O7 5°; O5-C6-C8-C9 2°; C11-C12-N13-C14 1°", "delta_e_kcal_per_mol": 0.02}
{"conformer": "3", "shape": "C1-C2-C4-O5 -1°; C2-C4-O5-C6 -80°; C4-O5-C6-O7 2°; O5-C6-C8-C9 -177°; C11-C12-N13-C14 3°", "delta_e_kcal_per_mol": 0.46}
{"conformer": "4", "shape": "C1-C2-C4-O5 -5°; C2-C4-O5-C6 -80°; C4-O5-C6-O7 1°; O5-C6-C8-C9 179°; C11-C12-N13-C14 173°", "delta_e_kcal_per_mol": 0.52}
{"conformer": "5", "shape": "C1-C2-C4-O5 -172°; C2-C4-O5-C6 72°; C4-O5-C6-O7 5°; O5-C6-C8-C9 179°; C11-C12-N13-C14 171°", "delta_e_kcal_per_mol": 0.86}

### CC(=O)COC(=O)c1cccc(OC(C)=O)c1

{"conformer": "1", "shape": "C1-C2-C4-O5 4°; C2-C4-O5-C6 79°; C4-O5-C6-O7 -1°; O5-C6-C8-C9 179°; C11-C12-O13-C14 -125°", "delta_e_kcal_per_mol": 0.00}
{"conformer": "2", "shape": "C1-C2-C4-O5 171°; C2-C4-O5-C6 -72°; C4-O5-C6-O7 -5°; O5-C6-C8-C9 -5°; C11-C12-O13-C14 62°", "delta_e_kcal_per_mol": 0.08}
{"conformer": "3", "shape": "C1-C2-C4-O5 170°; C2-C4-O5-C6 -71°; C4-O5-C6-O7 -5°; O5-C6-C8-C9 177°; C11-C12-O13-C14 -60°", "delta_e_kcal_per_mol": 0.10}
{"conformer": "4", "shape": "C1-C2-C4-O5 -171°; C2-C4-O5-C6 72°; C4-O5-C6-O7 6°; O5-C6-C8-C9 -178°; C11-C12-O13-C14 116°", "delta_e_kcal_per_mol": 0.12}
{"conformer": "5", "shape": "C1-C2-C4-O5 -170°; C2-C4-O5-C6 72°; C4-O5-C6-O7 6°; O5-C6-C8-C9 -174°; C11-C12-O13-C14 -59°", "delta_e_kcal_per_mol": 0.23}

### CC(=O)COC(=O)c1cccc(S(C)(=O)=O)c1

{"conformer": "1", "shape": "C1-C2-C4-O5 -173°; C2-C4-O5-C6 72°; C4-O5-C6-O7 7°; O5-C6-C8-C9 -176°; C11-C12-S13-C14 -94°", "delta_e_kcal_per_mol": 0.00}
{"conformer": "2", "shape": "C1-C2-C4-O5 -173°; C2-C4-O5-C6 72°; C4-O5-C6-O7 7°; O5-C6-C8-C9 8°; C11-C12-S13-C14 99°", "delta_e_kcal_per_mol": 0.40}
{"conformer": "3", "shape": "C1-C2-C4-O5 174°; C2-C4-O5-C6 -71°; C4-O5-C6-O7 -7°; O5-C6-C8-C9 -178°; C11-C12-S13-C14 -88°", "delta_e_kcal_per_mol": 0.56}
{"conformer": "4", "shape": "C1-C2-C4-O5 -5°; C2-C4-O5-C6 -79°; C4-O5-C6-O7 1°; O5-C6-C8-C9 -179°; C11-C12-S13-C14 -92°", "delta_e_kcal_per_mol": 0.65}
{"conformer": "5", "shape": "C1-C2-C4-O5 -2°; C2-C4-O5-C6 -80°; C4-O5-C6-O7 2°; O5-C6-C8-C9 5°; C11-C12-S13-C14 96°", "delta_e_kcal_per_mol": 1.10}